Calculated geometry (isolated molecules, Å, at the energy minimum):

38
C14H15ClN6O2
H -2.0302 4.6070 3.1346
H 1.6423 -2.5472 1.0877
H -2.3549 1.1547 -2.1174
C 0.1089 -1.6353 -1.0244
H -0.5863 4.0508 1.2146
Cl 1.6258 -1.6049 -3.3324
C -0.2316 -0.7814 0.1219
H -0.7622 -3.5612 -2.3812
N -1.5419 0.2670 3.2100
H -0.2406 -3.3711 0.0018
C 3.2376 -0.8326 0.1385
H -2.5588 4.1342 -0.5706
H 5.1857 -1.1590 -0.5921
C 1.4428 -1.1275 -1.6199
H 3.2509 -2.2744 -1.4118
N 0.4613 -2.9978 -0.6267
N -1.3894 -2.7903 -2.5378
H -3.4187 3.8356 2.3165
O -2.5950 2.0559 -1.8497
C -1.4681 3.4114 1.2747
H 2.6192 -0.2861 0.8436
C -1.2299 2.0748 1.9536
H 5.0254 0.0882 0.7634
C -2.1180 3.2826 -0.0598
N -2.0504 2.1242 -0.5880
C -1.9495 2.3654 3.0496
O -1.5844 -0.5416 -2.3463
H 2.2735 -3.8370 0.0500
H -2.0347 -2.8084 -3.3071
C -2.3613 3.7479 2.5568
C 2.5266 -1.8071 -0.7486
C 4.5521 -0.6223 0.1018
H 1.4901 -0.0442 -1.6057
C -1.0443 -1.5900 -2.0438
C -0.5395 -0.0970 1.0625
N -0.9731 0.7502 2.0164
N -2.1381 1.2460 3.8133
C 1.7588 -2.8794 0.0519
SMILES: C=C[C@H]1CN[C@](C#Cn2nnc3c2[C@@H](/C=N/O)C3)(C(N)=O)[C@@H]1Cl

38
C14H15ClN6O2
H 0.0972 0.7705 -1.6400
C -4.9042 0.8432 -2.0917
H 2.6755 -3.4179 0.4419
C 3.3608 -2.6254 0.7158
H -5.2160 -0.0948 -2.5466
C 1.8219 1.5601 1.7685
H 3.0686 -0.6150 -1.4311
N 1.5622 0.4668 -0.4273
N -3.8869 0.5135 1.3983
H 1.5971 -1.5360 -1.0921
C 1.6364 -0.9239 1.5668
C 1.1099 0.4312 0.9821
H 5.3178 -2.1441 1.3354
H 3.6206 -0.5323 0.9524
C -3.3405 1.1130 -2.2166
Cl 0.3987 -2.2047 1.4798
C 2.2869 -0.7897 -0.6961
C -1.5310 0.7182 0.9207
C -3.3314 0.9829 -0.7016
O -0.7854 1.0465 -1.9620
N -4.9856 0.4884 0.7074
H 1.6354 2.6684 3.4477
H -5.5325 1.6569 -2.4447
H 4.9674 -3.9391 1.0706
C -0.3411 0.5900 1.0402
H 0.2704 1.6659 3.0974
N -1.2361 0.0076 -2.7674
C 2.8317 -1.2315 0.6603
O 2.8741 2.0222 1.3724
H 2.2372 1.2265 -0.4686
H -3.0962 2.1170 -2.5622
C -4.6516 0.7729 -0.5876
H 1.9007 -0.8339 2.6161
C 4.6143 -2.9185 1.0585
N 1.2303 1.9100 2.9288
N -2.8196 0.8148 0.5374
C -2.5048 0.0874 -2.9152
H -2.9522 -0.6672 -3.5477
SMILES: C=C[C@H]1CN[C@](C#Cn2nnc3c2[C@@H](/C=N\O)C3)(C(N)=O)[C@H]1Cl

13
C4H4O4S
C -2.0315 -0.1643 -0.0196
O 0.7443 -0.2567 1.8289
S -0.7929 -0.3733 -1.3099
H -1.5677 -0.3336 0.9483
C 1.6738 -0.3595 1.0688
O 0.0063 -1.5940 -1.0278
O 2.6563 0.5810 -0.9015
C 0.2937 0.9744 -0.6628
H 2.5753 -0.9527 1.2744
O 0.0129 2.1329 -0.6297
H -2.4255 0.8474 -0.1039
H -2.8111 -0.8948 -0.2179
C 1.6662 0.3932 -0.2474
SMILES: C[S@](=O)C(=O)C(=O)C=O

25
C11H11N3
H -0.6217 2.5037 -1.4865
C -0.3219 1.5709 -1.0177
H 3.1805 0.6546 -0.4686
H -2.8462 -0.5469 -2.0434
H -0.5940 0.1321 1.4562
C -1.1403 0.3873 -1.2835
H -2.6327 2.5413 -1.9763
N -5.5306 1.5840 -1.2341
H -3.2341 1.6408 -3.3603
C 2.5503 0.1027 0.2145
C -3.1251 1.6195 -2.2744
H 4.0825 -1.2863 0.7664
N 2.7526 -2.7957 2.4996
C 0.9379 -1.2586 2.0121
H -0.7068 -0.5688 -1.0224
C 3.0550 -0.9807 0.9155
C -2.3510 0.3977 -1.8571
C -4.4707 1.6116 -1.6943
C 1.2199 0.4930 0.3681
H 3.7524 -2.7960 2.6144
C 0.4246 -0.1908 1.2883
H 0.3091 -1.7737 2.7268
H 2.2893 -2.9901 3.3715
N 0.7652 1.6244 -0.3417
C 2.2559 -1.6758 1.8268
SMILES: N#CC/C=C\C=N/c1ccc(N)cc1